## Conformers, computed (gas phase, atoms numbered as in the SMILES, hydrogens last, from a machine-learned potential, ±0.4 kJ/mol)

### CN[C@@]1(C(C)=O)CCCC[C@@H]1OC(F)(F)F

{"conformer": "1", "shape": "C1-N2-C3-C4 -70°; N2-C3-C4-C5 145°; C10-C11-O12-C13 101°; C11-O12-C13-F14 -57°; N2 on C3 axial; C4 on C3 equatorial; O12 on C11 axial", "delta_e_kj_per_mol": 0.0}
{"conformer": "2", "shape": "C1-N2-C3-C4 -70°; N2-C3-C4-C5 143°; C10-C11-O12-C13 68°; C11-O12-C13-F14 41°; N2 on C3 axial; C4 on C3 equatorial; O12 on C11 axial", "delta_e_kj_per_mol": 2.0}
{"conformer": "3", "shape": "C1-N2-C3-C4 -54°; N2-C3-C4-C5 -67°; C10-C11-O12-C13 100°; C11-O12-C13-F14 -55°; N2 on C3 equatorial; C4 on C3 axial; O12 on C11 equatorial", "delta_e_kj_per_mol": 6.7}
{"conformer": "4", "shape": "C1-N2-C3-C4 -65°; N2-C3-C4-C5 -73°; C10-C11-O12-C13 77°; C11-O12-C13-F14 49°; N2 on C3 axial; C4 on C3 equatorial; O12 on C11 axial", "delta_e_kj_per_mol": 7.8}
{"conformer": "5", "shape": "C1-N2-C3-C4 73°; N2-C3-C4-C5 83°; C10-C11-O12-C13 90°; C11-O12-C13-F14 -64°; N2 on C3 axial; C4 on C3 equatorial; O12 on C11 axial", "delta_e_kj_per_mol": 10.5}

### CN[C@@]1(C(C)=O)CCCC[C@H]1OC(F)(F)F

{"conformer": "1", "shape": "C1-N2-C3-C4 57°; N2-C3-C4-C5 63°; C10-C11-O12-C13 -97°; C11-O12-C13-F14 57°; N2 on C3 equatorial; C4 on C3 axial; O12 on C11 axial", "delta_e_kj_per_mol": 0.0}
{"conformer": "2", "shape": "C1-N2-C3-C4 -69°; N2-C3-C4-C5 167°; C10-C11-O12-C13 -109°; C11-O12-C13-F14 -61°; N2 on C3 axial; C4 on C3 equatorial; O12 on C11 equatorial", "delta_e_kj_per_mol": 2.8}
{"conformer": "3", "shape": "C1-N2-C3-C4 -70°; N2-C3-C4-C5 -22°; C10-C11-O12-C13 -105°; C11-O12-C13-F14 -63°; N2 on C3 axial; C4 on C3 equatorial; O12 on C11 equatorial", "delta_e_kj_per_mol": 4.5}
{"conformer": "4", "shape": "C1-N2-C3-C4 -70°; N2-C3-C4-C5 171°; C10-C11-O12-C13 -67°; C11-O12-C13-F14 -162°; N2 on C3 axial; C4 on C3 equatorial; O12 on C11 equatorial", "delta_e_kj_per_mol": 8.4}

### CN[C@@]1(C(C)=O)CSCc2c[nH]nc2C[C@@H]1Cl

{"conformer": "1", "shape": "C1-N2-C3-C4 -68°; N2-C3-C4-C5 158°", "delta_e_kj_per_mol": 0.0}
{"conformer": "2", "shape": "C1-N2-C3-C4 -60°; N2-C3-C4-C5 -58°", "delta_e_kj_per_mol": 0.4}
{"conformer": "3", "shape": "C1-N2-C3-C4 -68°; N2-C3-C4-C5 -32°", "delta_e_kj_per_mol": 0.5}
{"conformer": "4", "shape": "C1-N2-C3-C4 -66°; N2-C3-C4-C5 -24°", "delta_e_kj_per_mol": 2.0}
{"conformer": "5", "shape": "C1-N2-C3-C4 156°; N2-C3-C4-C5 156°; hydrogen bond N2-H···O6 2.04 Å", "delta_e_kj_per_mol": 6.2}

### CN[C@@]1(C(C)=O)CSCc2c[nH]nc2C[C@H]1Cl

{"conformer": "1", "shape": "C1-N2-C3-C4 -72°; N2-C3-C4-C5 -179°", "delta_e_kj_per_mol": 0.0}
{"conformer": "2", "shape": "C1-N2-C3-C4 -69°; N2-C3-C4-C5 176°", "delta_e_kj_per_mol": 2.4}
{"conformer": "3", "shape": "C1-N2-C3-C4 62°; N2-C3-C4-C5 49°", "delta_e_kj_per_mol": 3.4}
{"conformer": "4", "shape": "C1-N2-C3-C4 71°; N2-C3-C4-C5 26°", "delta_e_kj_per_mol": 5.7}

### CN[C@@]1(C(C)C)CC[C@@H](Cl)[C@@H]2OCCCC[C@H]21

{"conformer": "1", "shape": "C1-N2-C3-C4 36°; N2-C3-C4-C5 64°; N2 on C3 axial; C4 on C3 equatorial; Cl10 on C9 equatorial; O12 on C11 equatorial; C16 on C17 equatorial", "delta_e_kj_per_mol": 0.0}
{"conformer": "2", "shape": "C1-N2-C3-C4 -66°; N2-C3-C4-C5 -164°; N2 on C3 axial; C4 on C3 equatorial; Cl10 on C9 equatorial; O12 on C11 equatorial; C16 on C17 equatorial", "delta_e_kj_per_mol": 8.1}
{"conformer": "3", "shape": "C1-N2-C3-C4 35°; N2-C3-C4-C5 63°; N2 on C3 axial; C4 on C3 equatorial; Cl10 on C9 equatorial; O12 on C11 equatorial; C16 on C17 equatorial", "delta_e_kj_per_mol": 8.7}
{"conformer": "4", "shape": "C1-N2-C3-C4 40°; N2-C3-C4-C5 62°; N2 on C3 axial; C4 on C3 equatorial; Cl10 on C9 equatorial; O12 on C11 equatorial; C16 on C17 equatorial", "delta_e_kj_per_mol": 18.4}
{"conformer": "5", "shape": "C1-N2-C3-C4 152°; N2-C3-C4-C5 61°; N2 on C3 axial; C4 on C3 equatorial; Cl10 on C9 equatorial; O12 on C11 equatorial; C16 on C17 equatorial", "delta_e_kj_per_mol": 18.9}

### CN[C@@]1(C(C)C)CC[C@@H](Cl)[C@H]2OCCCC[C@H]21

{"conformer": "1", "shape": "C1-N2-C3-C4 -67°; N2-C3-C4-C5 -39°; N2 on C3 axial; C4 on C3 equatorial; Cl10 on C9 equatorial; O12 on C11 axial; C16 on C17 equatorial; hydrogen bond N2-H···O12 2.05 Å", "delta_e_kj_per_mol": 0.0}
{"conformer": "2", "shape": "C1-N2-C3-C4 38°; N2-C3-C4-C5 -176°; N2 on C3 axial; C4 on C3 equatorial; Cl10 on C9 equatorial; O12 on C11 axial; C16 on C17 equatorial; hydrogen bond N2-H···O12 2.08 Å", "delta_e_kj_per_mol": 13.3}
{"conformer": "3", "shape": "C1-N2-C3-C4 -65°; N2-C3-C4-C5 -39°; N2 on C3 axial; C4 on C3 equatorial; Cl10 on C9 equatorial; O12 on C11 axial; C16 on C17 equatorial; hydrogen bond N2-H···O12 2.05 Å", "delta_e_kj_per_mol": 17.9}
{"conformer": "4", "shape": "C1-N2-C3-C4 -52°; N2-C3-C4-C5 -44°; N2 on C3 axial; C4 on C3 equatorial; Cl10 on C9 equatorial; O12 on C11 axial; C16 on C17 equatorial", "delta_e_kj_per_mol": 21.2}
{"conformer": "5", "shape": "C1-N2-C3-C4 -163°; N2-C3-C4-C5 -169°; N2 on C3 axial; C4 on C3 equatorial; Cl10 on C9 equatorial; O12 on C11 axial; C16 on C17 equatorial", "delta_e_kj_per_mol": 24.8}